# Reaction enthalpies from bond strengths, computed (isolated molecules, 298.15 K, bond dissociation enthalpies in kJ/mol, from a machine-learned potential, ±2 kJ/mol)

Sc1ccc(S)cc1 + hydrogen chloride (Cl) → Sc1ccc(S)c(Cl)c1 + hydrogen ([H][H]): ΔH 63.0 kJ/mol
  broken: C-H in Sc1ccc(S)cc1 472.4, Cl-H in hydrogen chloride (Cl) 431.1
  formed: C-Cl in Sc1ccc(S)c(Cl)c1 405.1, H-H in hydrogen ([H][H]) 435.4

CC1CCC(=O)C(F)C1 + methane (C) → CCC1CCC(=O)C(F)C1 + hydrogen ([H][H]): ΔH 55.1 kJ/mol
  broken: C-H in CC1CCC(=O)C(F)C1 427.2, C-H in methane (C) 438.0
  formed: C-C in CCC1CCC(=O)C(F)C1 374.7, H-H in hydrogen ([H][H]) 435.4